Conformers, computed (gas phase, atoms numbered as in the SMILES, hydrogens last, ±0.1 kcal/mol)

OC[C@]1([C@@H](NO)c2cnco2)CC[C@@H](Oc2nn[nH]n2)C1:

conformer: shape, energy above the lowest (kcal/mol)
- 1: H22-O1-C2-C3 -50°; O1-C2-C3-C4 63°; C2-C3-C4-N5 -63°; C3-C4-N5-O6 -163°; C4-N5-O6-H27 -114°, 0.00
- 2: H22-O1-C2-C3 -77°; O1-C2-C3-C4 -62°; C2-C3-C4-N5 70°; C3-C4-N5-O6 -164°; C4-N5-O6-H27 -115°; hydrogen bond N5-H···O1 2.04 Å, 2.14
- 3: H22-O1-C2-C3 -77°; O1-C2-C3-C4 -62°; C2-C3-C4-N5 71°; C3-C4-N5-O6 -165°; C4-N5-O6-H27 -116°; hydrogen bond N5-H···O1 2.05 Å, 2.59
- 4: H22-O1-C2-C3 176°; O1-C2-C3-C4 -55°; C2-C3-C4-N5 -175°; C3-C4-N5-O6 -174°; C4-N5-O6-H27 123°, 3.10
- 5: H22-O1-C2-C3 -79°; O1-C2-C3-C4 76°; C2-C3-C4-N5 -60°; C3-C4-N5-O6 72°; C4-N5-O6-H27 120°; hydrogen bond O1-H···O6 1.87 Å, 3.29

OC[C@]1([C@](O)(/C=N/O)c2ccc(O)cn2)CCSC1:

- 1: H20-O1-C2-C3 81°; O1-C2-C3-C4 -52°; C2-C3-C4-O5 -166°; C3-C4-O5-H23 -125°; C3-C4-C6-N7 119°; hydrogen bond O1-H···N15 1.99 Å; hydrogen bond O5-H···N7 1.93 Å, 0.00
- 2: H20-O1-C2-C3 -34°; O1-C2-C3-C4 66°; C2-C3-C4-O5 -65°; C3-C4-O5-H23 -118°; C3-C4-C6-N7 112°; hydrogen bond O1-H···O5 1.90 Å; hydrogen bond O5-H···N7 1.95 Å, 2.08
- 3: H20-O1-C2-C3 53°; O1-C2-C3-C4 -76°; C2-C3-C4-O5 50°; C3-C4-O5-H23 -132°; C3-C4-C6-N7 118°; hydrogen bond O1-H···O5 1.96 Å; hydrogen bond O5-H···N7 1.98 Å, 2.44
- 4: H20-O1-C2-C3 57°; O1-C2-C3-C4 161°; C2-C3-C4-O5 -67°; C3-C4-O5-H23 -113°; C3-C4-C6-N7 109°; hydrogen bond O5-H···N7 2.00 Å, 3.63
- 5: H20-O1-C2-C3 171°; O1-C2-C3-C4 -59°; C2-C3-C4-O5 69°; C3-C4-O5-H23 -53°; C3-C4-C6-N7 107°; hydrogen bond O5-H···O1 1.87 Å, 3.94

OC[C@]1([C@](O)(/C=N\O)c2ccc(O)cn2)CCSC1:

- 1: H20-O1-C2-C3 -174°; O1-C2-C3-C4 83°; C2-C3-C4-O5 62°; C3-C4-O5-H23 -168°; C3-C4-C6-N7 165°; hydrogen bond O5-H···O8 1.89 Å, 0.00
- 2: H20-O1-C2-C3 -163°; O1-C2-C3-C4 -56°; C2-C3-C4-O5 -173°; C3-C4-O5-H23 121°; C3-C4-C6-N7 179°; hydrogen bond O5-H···N15 1.94 Å, 0.62
- 3: H20-O1-C2-C3 -176°; O1-C2-C3-C4 62°; C2-C3-C4-O5 -69°; C3-C4-O5-H23 40°; C3-C4-C6-N7 95°; hydrogen bond O5-H···O1 1.81 Å; hydrogen bond O8-H···O5 1.75 Å, 0.97
- 4: H20-O1-C2-C3 56°; O1-C2-C3-C4 169°; C2-C3-C4-O5 56°; C3-C4-O5-H23 -94°; C3-C4-C6-N7 98°; hydrogen bond O5-H···O8 1.80 Å, 2.28
- 5: H20-O1-C2-C3 -172°; O1-C2-C3-C4 63°; C2-C3-C4-O5 -71°; C3-C4-O5-H23 42°; C3-C4-C6-N7 -177°; hydrogen bond O5-H···O1 1.88 Å, 2.70

OC[C@]1([C@@](O)(/C=N/O)c2ccc(O)cn2)CCSC1:

- 1: H20-O1-C2-C3 37°; O1-C2-C3-C4 -66°; C2-C3-C4-O5 63°; C3-C4-O5-H23 114°; C3-C4-C6-N7 -111°; hydrogen bond O1-H···O5 1.91 Å; hydrogen bond O5-H···N7 1.97 Å, 0.00
- 2: H20-O1-C2-C3 -76°; O1-C2-C3-C4 86°; C2-C3-C4-O5 64°; C3-C4-O5-H23 115°; C3-C4-C6-N7 -111°; hydrogen bond O5-H···N7 1.99 Å, 0.67
- 3: H20-O1-C2-C3 -169°; O1-C2-C3-C4 73°; C2-C3-C4-O5 176°; C3-C4-O5-H23 120°; C3-C4-C6-N7 -115°; hydrogen bond O5-H···N7 1.95 Å, 0.87
- 4: H20-O1-C2-C3 -171°; O1-C2-C3-C4 82°; C2-C3-C4-O5 60°; C3-C4-O5-H23 -112°; C3-C4-C6-N7 17°; hydrogen bond O5-H···N15 1.90 Å, 2.90
- 5: H20-O1-C2-C3 -76°; O1-C2-C3-C4 -60°; C2-C3-C4-O5 -50°; C3-C4-O5-H23 -105°; C3-C4-C6-N7 73°; hydrogen bond O5-H···N15 1.88 Å, 3.39